Electron affinities of radicals (computed, gas phase, 298.15 K, machine-learned potential, ±0.6 kcal/mol)

| radical | anion | electron affinity (kcal/mol) |
| --- | --- | --- |
| [O]Cc1cccc(C=CCC2CC2)c1 | [O-]Cc1cccc(C=CCC2CC2)c1 | 50.8 |
| [CH2]C(=O)Nc1cc2cccc(N(C)C)c2[nH]1 | [CH2-]C(=O)Nc1cc2cccc(N(C)C)c2[nH]1 | 53.3 |
| CC(=O)NC1=Cc2cccc(N(C)C)c2[N]1 | CC(=O)Nc1cc2cccc(N(C)C)c2[n-]1 | 58.8 |
| CC(=O)[N]c1cc2cccc(N(C)C)c2[nH]1 | CC(=O)[N-]c1cc2cccc(N(C)C)c2[nH]1 | 59.6 |
| [CH2]S(=O)(=O)CC(=O)CC(=O)OC | [CH2-]S(=O)(=O)CC(=O)CC(=O)OC | 61.9 |
| NCC1=Cc2cccc(C=O)c2[N]1 | NCc1cc2cccc(C=O)c2[n-]1 | 68.6 |
| COC(=O)[CH]C(=O)CS(C)(=O)=O | COC(=O)[CH-]C(=O)CS(C)(=O)=O | 77.3 |
| [C]#Cc1cnccc1OC | [C-]#Cc1cnccc1OC | 77.5 |
| COC(=O)CC(=O)[CH]S(C)(=O)=O | COC(=O)CC(=O)[CH-]S(C)(=O)=O | 78.1 |